**Deprotonation enthalpies of CC(CP(C)C)C(=O)O, calculated (gas phase, 298.15 K, ±0.5 kcal/mol)**

ion formed,atom,deprotonation enthalpy (kcal/mol)
CC(CP(C)C)C(=O)[O-],O,340.8
C[C-](CP(C)C)C(=O)O,C,362.3